Isomers of C8H14N2 (computed, gas phase, 298.15 K, machine-learned potential, ±0.2 kcal/mol)

{"isomer": "CC#CCN(C)/C=C\\CN", "relative_enthalpy_kcal_per_mol": 4.9}
{"isomer": "CC#CCN(C)/C=C/CN", "relative_enthalpy_kcal_per_mol": 0.0}